## Electron affinities of radicals, computed (gas phase, 298.15 K, ±0.02 eV)

| radical | anion | electron affinity (eV) |
| --- | --- | --- |
| CN=C(S)C[CH]C#N | CN=C(S)C[CH-]C#N | 1.768 |
| [CH2]S(=O)CC(=NC)OC | [CH2-]S(=O)CC(=NC)OC | 1.989 |
| CN=C([CH]S(C)=O)OC | CN=C([CH-]S(C)=O)OC | 2.303 |
| CN=C(N)C[O] | CN=C(N)C[O-] | 2.347 |
| CN=C(C[S])OC | CN=C(C[S-])OC | 2.364 |
| CN=C([NH])CO | CN=C([NH-])CO | 2.466 |
| CN=C([S])CC1CO1 | CN=C([S-])CC1CO1 | 2.983 |
| CN=C([O])CCO | CN=C([O-])CCO | 3.046 |
| CN=C([S])CCC#N | CN=C([S-])CCC#N | 3.277 |